One bond to hydrogen stretched or pressed: calculated positions (nm) and forces (kJ/mol/nm, ±9); atoms in the order of the SMILES, hydrogens last

molecule,bond,relaxed length (nm),length (nm),"force on H, away from its neighbour (kJ/mol/nm)",energy above the relaxed shape (kJ/mol)
N/C(=C\CO)C1CC1,C7–H16,0.1079,0.1402,-4607,100.4
Nc1ccc(-c2ccc[nH]2)cc1,N1–H14,0.1007,0.1107,-3208,17.9
CC(=O)N[C@H]1CC[C@@H](CO)CC1,C7–H20,0.1092,0.1421,-4176,93.4

# N/C(=C\CO)C1CC1

N1: at (-0.0544, -0.0703, -0.1546); force (9, 39, -26)
C2: at (-0.0309, 0.0089, -0.0428); force (-73, -80, 38)
C3: at (-0.1013, -0.0051, 0.0711); force (-6, -9, -63)
C4: at (-0.2069, -0.1101, 0.0872); force (20, 6, 5)
O5: at (-0.1598, -0.2427, 0.0592); force (-4, 1, -12)
C6: at (0.0724, 0.1133, -0.0635); force (-36, -53, 263)
C7: at (0.1500, 0.1708, 0.0507); force (-761, -1530, 3534)
C8: at (0.2180, 0.0774, -0.0455); force (7, -75, 188)
H9: at (-0.0955, -0.1600, -0.1340); force (-7, -22, 12)
H10: at (0.0239, -0.0769, -0.2174); force (5, -7, -7)
H11: at (-0.0842, 0.0646, 0.1517); force (-2, 0, 2)
H12: at (-0.2884, -0.0949, 0.0162); force (-18, -1, -6)
H13: at (-0.2492, -0.1061, 0.1877); force (-2, 1, -9)
H14: at (-0.0785, -0.2542, 0.1088); force (3, -1, 9)
H15: at (0.0509, 0.1804, -0.1456); force (-29, 60, 14)
H16: at (0.1230, 0.1217, 0.1792); force (910, 1674, -4195)
H17: at (0.1753, 0.2756, 0.0461); force (-37, -31, 262)
H18: at (0.2396, -0.0223, -0.0101); force (-9, 5, -29)
H19: at (0.2898, 0.1183, -0.1150); force (28, 27, 18)

# Nc1ccc(-c2ccc[nH]2)cc1

N1: at (0.1251, -0.3562, -0.1708); force (2922, -639, 322)
C2: at (0.0845, -0.2372, -0.1097); force (116, -19, 64)
C3: at (-0.0493, -0.2159, -0.0764); force (8, -61, -27)
C4: at (-0.0899, -0.0954, -0.0210); force (-3, 39, 7)
C5: at (0.0009, 0.0083, 0.0019); force (-9, 16, 5)
C6: at (-0.0408, 0.1355, 0.0604); force (11, -20, 8)
C7: at (0.0281, 0.2261, 0.1383); force (1, -5, -2)
C8: at (-0.0603, 0.3327, 0.1692); force (4, 38, 18)
C9: at (-0.1807, 0.3046, 0.1095); force (9, -11, -10)
N10: at (-0.1679, 0.1846, 0.0448); force (-51, -20, -34)
C11: at (0.1346, -0.0137, -0.0322); force (3, -8, -14)
C12: at (0.1761, -0.1343, -0.0865); force (-26, 28, 3)
H13: at (0.0656, -0.4349, -0.1508); force (82, -47, 50)
H14: at (0.2314, -0.3817, -0.1535); force (-3102, 712, -416)
H15: at (-0.1216, -0.2948, -0.0929); force (-3, 4, 3)
H16: at (-0.1936, -0.0836, 0.0077); force (1, -4, -5)
H17: at (0.1297, 0.2146, 0.1719); force (4, 3, 2)
H18: at (-0.0387, 0.4194, 0.2292); force (2, -7, -4)
H19: at (-0.2730, 0.3596, 0.1071); force (-5, 2, 5)
H20: at (-0.2377, 0.1434, -0.0145); force (28, 12, 21)
H21: at (0.2067, 0.0655, -0.0172); force (0, -3, 1)
H22: at (0.2801, -0.1485, -0.1129); force (8, -10, 2)

# CC(=O)N[C@H]1CC[C@@H](CO)CC1

C1: at (-0.0262, -0.3385, -0.1986); force (0, -7, 30)
C2: at (-0.0147, -0.2891, -0.0563); force (14, 5, -31)
O3: at (-0.0550, -0.3548, 0.0382); force (-1, 2, 11)
N4: at (0.0433, -0.1674, -0.0407); force (-20, -5, -19)
C5: at (0.0577, -0.1053, 0.0901); force (-91, 35, -38)
C6: at (0.1675, 0.0003, 0.0848); force (275, 219, 25)
C7: at (0.1272, 0.1222, 0.0021); force (2351, 2214, 207)
C8: at (-0.0038, 0.1827, 0.0520); force (296, 268, 39)
C9: at (-0.0421, 0.3022, -0.0326); force (5, 67, -30)
O10: at (-0.1576, 0.3626, 0.0241); force (-12, -53, 31)
C11: at (-0.1137, 0.0769, 0.0537); force (18, -104, -71)
C12: at (-0.0739, -0.0437, 0.1378); force (-13, -29, -9)
H13: at (0.0214, -0.2724, -0.2709); force (1, 1, -8)
H14: at (0.0189, -0.4372, -0.2047); force (2, 4, 1)
H15: at (-0.1316, -0.3485, -0.2233); force (-7, 2, -2)
H16: at (0.0703, -0.1163, -0.1227); force (7, -15, -4)
H17: at (0.0861, -0.1851, 0.1587); force (24, 14, 6)
H18: at (0.1879, 0.0326, 0.1871); force (-7, -12, -10)
H19: at (0.2594, -0.0440, 0.0461); force (-13, 8, 6)
H20: at (0.2311, 0.2191, 0.0061); force (-3053, -2844, -168)
H21: at (0.1155, 0.0947, -0.1034); force (224, 213, 18)
H22: at (0.0115, 0.2183, 0.1545); force (-11, -6, -5)
H23: at (-0.0623, 0.2691, -0.1352); force (-2, -1, 4)
H24: at (0.0410, 0.3735, -0.0357); force (-10, -40, 15)
H25: at (-0.1821, 0.4379, -0.0296); force (-4, 26, -21)
H26: at (-0.2063, 0.1206, 0.0910); force (28, 26, -5)
H27: at (-0.1333, 0.0450, -0.0493); force (-7, 0, 17)
H28: at (-0.1513, -0.1204, 0.1359); force (2, 8, 0)
H29: at (-0.0614, -0.0130, 0.2420); force (5, 3, 11)